Computed proton affinities of NN=Cc1ccco1 (gas phase, 298.15 K, machine-learned potential, ±1.9 kJ/mol)

ion formed: atom, proton affinity (kJ/mol)
- N[NH+]=Cc1ccco1: N, 921
- [NH3+]N=Cc1ccco1: N, 893